Dissociation curves (computed, gas phase, molecules kept rigid in the shapes that they have in contact, zero with the same shapes far apart, from a machine-learned potential, ±0.1 kcal/mol)

CCO (ethanol) and OO (hydrogen peroxide), O···H

distance (Å)  energy (kcal/mol)
1.42          -1.8
1.62          -7.2
1.82          -8.4
2.02          -7.8
2.22          -6.6
2.52          -4.9
2.82          -3.6
3.32          -2.1
3.82          -1.3
4.82          -0.6
5.82          -0.3
7.82          -0.1

CN (methylamine) and S=C=S (carbon disulfide), N···S

distance (Å)  energy (kcal/mol)
2.81          -1.1
3.01          -2.2
3.21          -2.5
3.41          -2.3
3.61          -2.0
3.91          -1.5
4.21          -1.1
4.71          -0.7
5.21          -0.4
6.21          -0.1
7.21          -0.1
9.21          0.0

Clc1ccccc1 (chlorobenzene) and [SiH4], Cl···Si

distance (Å)  energy (kcal/mol)
3.66          -1.5
3.86          -2.3
4.06          -2.5
4.26          -2.4
4.46          -2.2
4.76          -1.7
5.06          -1.3
5.56          -0.8
6.06          -0.5
7.06          -0.2
8.06          -0.1
10.06         0.0

C[C@@H](Br)CCN and CS (methanethiol), Br···H

distance (Å)  energy (kcal/mol)
2.68          -3.2
2.88          -4.7
3.08          -5.1
3.28          -4.9
3.48          -4.4
3.78          -3.5
4.08          -2.7
4.58          -1.7
5.08          -1.1
6.08          -0.5
7.08          -0.2
9.08          -0.1

NO (hydroxylamine) and C1=CCC=C1 (cyclopentadiene), H···C

distance (Å)  energy (kcal/mol)
1.94          -1.6
2.14          -3.6
2.34          -4.0
2.54          -3.8
2.74          -3.3
3.04          -2.4
3.34          -1.8
3.84          -1.0
4.34          -0.6
5.34          -0.2
6.34          -0.1
8.34          0.0

CC(=O)[O-] (acetate) and CO (methanol), O···H

distance (Å)  energy (kcal/mol)
1.29          -10.0
1.49          -18.8
1.69          -20.6
1.89          -19.6
2.09          -17.7
2.39          -14.4
2.69          -11.7
3.19          -8.3
3.69          -6.2
4.69          -3.7
5.69          -2.5
7.69          -1.3